Isomers, calculated (gas phase, 298.15 K):

**C13H22N4S (±0.3 kcal/mol)**

isomer: relative enthalpy (kcal/mol)
C[C@@H]1NCc2cc(C(C)(C)[C@H]3CNCN3)[nH]c2S1: 0.0
C[C@@H]1NCc2cc(C(C)(C)[C@@H]3CNCN3)[nH]c2S1: 0.6

**C10H17NO2 (±0.2 kcal/mol)**

C=C[C@@H](CN)C[C@@H](C=C)CC(=O)O: 0.0
C=C[C@H](CC(=O)O)C[C@@H](C=C)CN: 0.4

**C6H10N2 (±0.18 kcal/mol)**

N/C=C/C=C/C=C/N: 0.0
N\C=C/C=C/C=C/N: 0.0
N\C=C/C=C/C=C\N: 0.1
N/C=C/C=C\C=C\N: 0.9

**C10H20Si (±0.5 kcal/mol)**

C=C[C@@H]1CCC[C@H]1[Si](C)(C)C: 0.0
C=C(C1CCCC1)[Si](C)(C)C: 0.3
C=C(/C=C/[Si](C)(C)C)C(C)C: 6.6
C=C(/C=C/C(C)C)[Si](C)(C)C: 7.4
CC(C)(C)CC#C[Si](C)(C)C: 8.6
CC(C)(C)C=C=C[Si](C)(C)C: 14.4
C=CCC[C@@H](C=C)[Si](C)(C)C: 15.0
CC(C)C=C=CC[Si](C)(C)C: 20.0